Geometry (computed, isolated molecules, Å, at the energy minimum)

18
C6H8N2OS
C -1.0639 -0.8297 0.7407
C 0.5704 -0.8924 -0.5821
H -2.6028 2.2052 -0.6093
H -2.4023 1.7068 1.0928
H 2.2348 0.3346 -1.2043
C 2.9378 -1.3621 -0.2031
S -0.2962 1.7744 -0.0650
H -1.3487 -0.0103 -1.2892
C -1.9867 2.2984 0.2822
N 0.0394 -1.6208 0.5658
N 3.6703 -2.2470 -0.0719
H -1.9337 3.3437 0.5743
H 1.9563 0.3236 0.5405
H 0.3415 -2.4675 1.0209
H 0.5613 -1.4754 -1.5029
C -0.6555 0.0581 -0.4521
O -1.9757 -0.8471 1.5208
C 1.9535 -0.2923 -0.3581

Structure: CS[C@@H]1C(=O)N[C@@H]1CC#N

17
C5H8FNOS
S 0.7456 -1.2467 -0.7927
H -2.3392 -1.2533 -0.5882
O 1.6045 1.3312 1.3822
C 0.5581 1.0410 0.8686
N -0.7450 1.1449 1.2660
H -1.9511 1.2005 -0.5008
C -1.3201 0.5232 0.0746
C 0.1318 0.4118 -0.4748
C 2.4777 -0.8156 -1.0493
H -1.1649 1.4710 2.1204
F -3.2342 -0.4358 1.0210
H 2.5847 -0.1797 -1.9253
C -2.0651 -0.7568 0.3421
H 2.8723 -0.3166 -0.1690
H 3.0090 -1.7489 -1.2165
H -1.4858 -1.4308 0.9701
H 0.3218 1.0607 -1.3283

Structure: CS[C@@H]1C(=O)N[C@@H]1CF

14
C4H6ClNOS
C -1.2791 -1.1431 1.1624
H -0.8758 -0.3827 1.8276
C 0.9861 -0.5751 -0.7713
Cl 0.7645 2.8408 -1.1251
H -2.1601 -1.5794 1.6261
H -0.0672 1.6731 0.7200
C -0.3055 0.2412 -1.0075
H -0.5421 -1.9233 0.9865
N 1.5290 0.4660 -0.0506
O 1.3770 -1.6737 -1.0363
H 2.4538 0.6203 0.3157
H -0.4529 0.5146 -2.0495
S -1.8388 -0.4340 -0.3974
C 0.4110 1.3554 -0.2004

Structure: CS[C@@H]1C(=O)N[C@H]1Cl

27
C11H10F3NOS
H 2.7281 -0.7255 -0.4251
F -2.8694 -1.2268 3.4288
H -0.4246 -0.9114 3.2053
H 1.5560 -0.2114 1.9101
C -0.5067 -1.0054 -0.6529
H -0.8897 3.4176 -0.4840
F -2.6938 -3.1627 2.5088
O 2.2044 1.9931 -3.2599
C 0.6446 -0.5766 -0.0002
C 0.6680 -0.5517 1.3946
H 1.7768 -0.7874 -2.9038
C -0.4425 -0.9444 2.1260
H -0.5378 -1.0127 -1.7332
N 1.7423 -0.0639 -2.2043
C -0.2871 2.6026 -0.8775
H -0.8219 1.6662 -0.7444
S 1.2485 2.6290 0.0659
C -1.5879 -1.3723 1.4613
C 1.8665 -0.1387 -0.7504
F -3.9207 -1.6511 1.5955
H 3.2502 1.5803 -0.5098
H -2.5140 -1.7387 -0.4376
C 2.0754 1.2638 -2.3179
H -0.0846 2.7854 -1.9305
C -1.6220 -1.4077 0.0735
C -2.7712 -1.8486 2.2494
C 2.2129 1.3989 -0.7877

Structure: CS[C@@H]1C(=O)N[C@@H]1c1ccc(C(F)(F)F)cc1

26
C10H10N2O3S
C -1.7359 -1.8077 -1.0368
N -2.5103 -3.0353 -1.2589
C 1.7852 -0.4920 1.9374
H 0.8341 -0.0833 -2.3563
O -2.2234 -3.7169 -2.2315
N 0.2302 2.5391 0.7634
H -0.5061 3.2016 0.9461
H -2.8768 -1.2764 0.6882
H 0.5103 2.3404 -1.3488
H -0.4775 -2.1652 -2.7280
O -3.3946 -3.2987 -0.4577
H -1.5634 0.8068 1.0758
O 1.9901 2.9746 2.2710
S 2.7324 0.0277 0.4944
C 1.4985 2.4928 1.2908
H 0.7521 -0.7098 1.6811
C 0.5231 1.7501 -0.4302
C -1.3306 0.1657 0.2377
H 1.8376 0.2669 2.7149
C -0.7018 -1.5008 -1.9090
H 2.2643 -1.4006 2.2938
C -0.2884 0.5043 -0.6209
C 1.9904 1.6056 0.1293
H 2.7072 2.1439 -0.4890
C 0.0189 -0.3370 -1.6921
C -2.0656 -0.9963 0.0353

Structure: CS[C@@H]1C(=O)N[C@@H]1c1ccc([N+](=O)[O-])cc1

18
C4H8BNO3S
C -0.5904 -0.2271 1.2976
O 2.6943 1.1757 0.0960
H -0.3024 1.1514 -0.3729
C 0.2649 0.4376 0.2251
H -2.3327 -0.7082 -2.9727
B 1.5521 1.1310 0.8277
C 0.3377 -0.9773 -0.4160
H -2.3915 -0.7329 -1.2042
N -0.5602 -1.4304 0.6524
H 0.6682 1.5099 2.5102
S -0.2183 -1.2458 -2.1012
O -1.0403 0.1346 2.3595
H -0.8080 -2.3559 0.9636
C -1.8121 -0.4105 -2.0663
H 3.4016 1.6242 0.5658
H -1.7013 0.6708 -2.0638
H 1.3290 -1.4264 -0.3690
O 1.5096 1.6792 2.0682

Structure: CS[C@@H]1NC(=O)[C@H]1B(O)O